**Electron affinities of radicals (computed, isolated molecules, 298.15 K, ±2 kJ/mol)**

radical                      anion                         electron affinity (kJ/mol)
C=CC=CC(=O)[C]1CC1           C=CC=CC(=O)[C-]1CC1           191.4
CC(C)(C)c1cnc(C([NH])=O)cn1  CC(C)(C)c1cnc(C([NH-])=O)cn1  304.4